Relaxed molecules, calculated positions (bohr). Atoms in the order of the SMILES, hydrogens last

{"atoms": ["C", "C", "C", "C", "C", "O", "C", "C", "C", "C", "C", "C", "C", "H", "H", "H", "H", "H", "H", "H", "H", "H", "H", "H", "H", "H", "H"],
 "positions": [[5.112, 0.276, 4.611], [2.726, -0.416, 4.094], [1.191, -1.911, 5.956], [1.436, 0.202, 1.715], [1.519, 2.463, 0.567], [2.858, 4.478, 1.434], [0.12, 3.166, -1.798], [-1.422, 1.069, -2.923], [-3.946, 0.747, -2.242], [-5.359, -1.238, -3.225], [-4.261, -2.929, -4.909], [-1.745, -2.621, -5.605], [-0.339, -0.634, -4.616], [5.968, -0.184, 6.409], [6.288, 1.208, 3.222], [-0.516, -0.881, 6.482], [2.27, -2.335, 7.654], [0.583, -3.687, 5.103], [0.193, -1.208, 0.916], [3.622, 4.001, 3.022], [-1.08, 4.784, -1.349], [1.515, 3.844, -3.162], [-4.802, 2.058, -0.926], [-7.317, -1.459, -2.683], [-5.355, -4.472, -5.678], [-0.878, -3.924, -6.917], [1.62, -0.402, -5.153]]}

SMILES: C=C(C)/C=C(\O)Cc1ccccc1

{"atoms": ["C", "O", "C", "C", "C", "C", "C", "C", "C", "N", "C", "C", "C", "C", "C", "H", "H", "H", "H", "H", "H", "H", "H", "H", "H", "H", "H", "H", "H", "H", "H", "H"],
 "positions": [[6.622, 1.153, 3.347], [6.929, 2.023, 0.846], [4.761, 3.314, -0.056], [2.532, 1.578, -0.395], [0.403, 2.006, 0.924], [-1.932, 0.515, 1.017], [-4.236, 1.746, 1.412], [-6.5, 0.431, 1.526], [-6.528, -2.195, 1.281], [-8.782, -3.545, 1.512], [-4.233, -3.454, 0.951], [-1.981, -2.12, 0.82], [2.947, -0.512, -2.23], [3.337, 0.155, -4.973], [0.985, -1.21, -4.155], [5.124, -0.261, 3.491], [8.407, 0.316, 3.914], [6.166, 2.717, 4.624], [5.333, 4.11, -1.868], [4.272, 4.861, 1.233], [0.375, 3.7, 2.087], [-4.254, 3.783, 1.615], [-8.255, 1.437, 1.825], [-10.338, -2.557, 1.043], [-8.764, -5.247, 0.664], [-4.214, -5.495, 0.814], [-0.23, -3.144, 0.579], [4.137, -2.036, -1.554], [4.754, -0.872, -6.019], [3.134, 2.121, -5.493], [-0.756, -0.148, -4.134], [0.785, -3.177, -4.653]]}

SMILES: COC/C(=C/c1ccc(N)cc1)C1CC1

{"atoms": ["C", "N", "C", "C", "O", "C", "C", "O", "Si", "C", "C", "C", "H", "H", "H", "H", "H", "H", "H", "H", "H", "H", "H", "H", "H", "H", "H", "H", "H"],
 "positions": [[-5.106, 1.457, -1.407], [-3.353, 0.682, 0.565], [-1.409, -0.668, 0.05], [-0.771, -1.589, -2.598], [-0.435, 0.46, -4.361], [1.639, 1.868, -3.944], [1.83, 3.987, -5.811], [3.114, 1.446, -2.261], [0.661, -1.374, 2.896], [3.28, -3.554, 1.974], [1.935, 1.674, 4.101], [-1.4, -2.896, 5.317], [-7.009, 1.399, -0.632], [-5.029, 0.326, -3.131], [-4.702, 3.414, -1.91], [0.941, -2.723, -2.569], [-2.311, -2.7, -3.386], [3.601, 4.977, -5.541], [0.254, 5.281, -5.526], [1.696, 3.255, -7.726], [2.57, -5.344, 1.231], [4.489, -2.686, 0.55], [4.447, -3.99, 3.617], [3.033, 1.386, 5.822], [3.148, 2.557, 2.691], [0.385, 2.962, 4.529], [-3.02, -1.687, 5.714], [-2.109, -4.719, 4.664], [-0.372, -3.207, 7.079]]}

SMILES: C/N=C(\COC(C)=O)[Si](C)(C)C

{"atoms": ["C", "N", "C", "C", "O", "C", "N", "C", "C", "O", "H", "H", "H", "H", "H", "H", "H", "H", "H", "H"],
 "positions": [[0.9, -3.239, 2.655], [-0.762, -1.67, 1.103], [-1.659, -3.116, -1.062], [0.422, 0.697, 0.422], [1.113, 1.875, 2.686], [2.74, 0.236, -1.168], [4.441, -0.249, -2.456], [-1.399, 2.36, -1.087], [-0.499, 5.03, -1.457], [1.363, 5.93, -0.485], [1.512, -2.19, 4.302], [2.564, -3.895, 1.602], [-0.174, -4.879, 3.269], [-3.139, -2.105, -2.066], [-0.143, -3.598, -2.394], [-2.473, -4.864, -0.355], [1.848, 3.484, 2.227], [-1.775, 1.579, -2.957], [-3.196, 2.419, -0.068], [-1.687, 6.196, -2.711]]}

SMILES: CN(C)[C@@](O)(C#N)CC=O

{"atoms": ["C", "S", "C", "O", "C", "O", "C", "N", "O", "O", "H", "H", "H", "H", "H", "H", "H", "H", "H"],
 "positions": [[-4.281, -1.445, -3.961], [-2.604, 0.858, -2.096], [0.14, -1.078, -1.366], [1.61, -1.62, -3.497], [1.753, 0.205, 0.646], [2.722, 2.425, -0.467], [0.252, 0.746, 3.024], [1.953, 1.462, 5.174], [1.193, 1.047, 7.301], [3.98, 2.463, 4.662], [-5.947, -0.509, -4.714], [-4.866, -3.043, -2.808], [-3.095, -2.082, -5.512], [-0.539, -2.889, -0.654], [2.383, -0.049, -3.998], [3.29, -1.105, 1.097], [3.893, 3.139, 0.729], [-1.011, 2.346, 2.759], [-0.825, -0.873, 3.681]]}

SMILES: CS[C@@H](O)[C@@H](O)C[N+](=O)[O-]

{"atoms": ["C", "S", "O", "O", "C", "C", "C", "C", "C", "F", "C", "C", "H", "H", "H", "H", "H", "H", "H", "H", "H", "H", "H"],
 "positions": [[4.061, 1.516, 0.839], [4.186, -0.332, -1.929], [5.685, -2.534, -1.425], [4.815, 1.286, -4.014], [0.976, -1.39, -2.412], [0.155, -3.064, -0.291], [-1.848, -2.548, 1.143], [-3.498, -0.273, 0.801], [-3.585, 1.309, 3.2], [-1.199, 2.243, 3.755], [-2.733, 1.297, -1.429], [-0.734, 0.806, -2.877], [5.994, 2.146, 1.146], [2.809, 3.111, 0.542], [3.413, 0.356, 2.404], [1.236, -2.49, -4.148], [1.284, -4.733, 0.051], [-2.35, -3.833, 2.658], [-5.453, -0.909, 0.525], [-4.197, 0.176, 4.807], [-4.845, 2.923, 2.974], [-3.905, 2.922, -1.857], [-0.27, 2.011, -4.46]]}

SMILES: CS(=O)(=O)[C@H]1C=C[C@@H](CF)C=C1